Effects of one substituent (calculated, isolated molecules, 298.15 K, machine-learned potential, ±2 kJ/mol):

Bond dissociation enthalpy:

substituent	molecule	product	bond dissociation enthalpy (kJ/mol)
dimethylamino	CC(=O)N(C)CN(C)C	[CH3] + CN(C)CN(C)[C]=O	357
ethyl	CCCN(C)C(C)=O	CCCN(C)[C]=O + [CH3]	359
tert-butyl	CC(=O)N(C)CC(C)(C)C	[CH3] + CN([C]=O)CC(C)(C)C	359
4-methylphenyl	CC(=O)N(C)Cc1ccc(C)cc1	[CH3] + Cc1ccc(CN(C)[C]=O)cc1	360
phenyl	CC(=O)N(C)Cc1ccccc1	[CH3] + CN([C]=O)Cc1ccccc1	360
dimethylphosphino	CC(=O)N(C)CP(C)C	[CH3] + CN([C]=O)CP(C)C	360
benzyl	CC(=O)N(C)CCc1ccccc1	[CH3] + CN([C]=O)CCc1ccccc1	362
allyl	C=CCCN(C)C(C)=O	C=CCCN(C)[C]=O + [CH3]	362
phenoxy	CC(=O)N(C)COc1ccccc1	[CH3] + CN([C]=O)COc1ccccc1	365
acetyl	CC(=O)CN(C)C(C)=O	CC(=O)CN(C)[C]=O + [CH3]	367
hydroxy	CC(=O)N(C)CO	[CH3] + CN([C]=O)CO	367
dihydroxyboryl	CC(=O)N(C)CB(O)O	[CH3] + CN([C]=O)CB(O)O	369

substituent	molecule	product	bond dissociation enthalpy (kJ/mol)
phenyl	O=[N+]([O-])c1cccc2cc(-c3ccccc3)[nH]c12	O=[N+]([O-])c1cccc2[c]c(-c3ccccc3)[nH]c12 + [H]	503
methylthio	CSc1cc2cccc([N+](=O)[O-])c2[nH]1	CSc1[c]c2cccc([N+](=O)[O-])c2[nH]1 + [H]	504
vinyl	C=Cc1cc2cccc([N+](=O)[O-])c2[nH]1	C=Cc1[c]c2cccc([N+](=O)[O-])c2[nH]1 + [H]	504
dimethylamino	CN(C)c1cc2cccc([N+](=O)[O-])c2[nH]1	CN(C)c1[c]c2cccc([N+](=O)[O-])c2[nH]1 + [H]	505
formyl	O=Cc1cc2cccc([N+](=O)[O-])c2[nH]1	O=Cc1[c]c2cccc([N+](=O)[O-])c2[nH]1 + [H]	505
amino	Nc1cc2cccc([N+](=O)[O-])c2[nH]1	Nc1[c]c2cccc([N+](=O)[O-])c2[nH]1 + [H]	506
mercapto	O=[N+]([O-])c1cccc2cc(S)[nH]c12	O=[N+]([O-])c1cccc2[c]c(S)[nH]c12 + [H]	506
acetamido	CC(=O)Nc1cc2cccc([N+](=O)[O-])c2[nH]1	CC(=O)Nc1[c]c2cccc([N+](=O)[O-])c2[nH]1 + [H]	506
acetoxy	CC(=O)Oc1cc2cccc([N+](=O)[O-])c2[nH]1	CC(=O)Oc1[c]c2cccc([N+](=O)[O-])c2[nH]1 + [H]	506
methoxy	COc1cc2cccc([N+](=O)[O-])c2[nH]1	COc1[c]c2cccc([N+](=O)[O-])c2[nH]1 + [H]	507
carboxy	O=C(O)c1cc2cccc([N+](=O)[O-])c2[nH]1	O=C(O)c1[c]c2cccc([N+](=O)[O-])c2[nH]1 + [H]	508
nitro	O=[N+]([O-])c1cc2cccc([N+](=O)[O-])c2[nH]1	O=[N+]([O-])c1[c]c2cccc([N+](=O)[O-])c2[nH]1 + [H]	513

Oxime formation with NO:

substituent	molecule	product	reaction enthalpy (kJ/mol)
cyano	N#CC(=O)CC(=O)S	N#CC(CC(=O)S)=NO + O	-67
H	O=CCC(=O)S	O=C(S)CC=NO + O	-57
chloromethyl	O=C(S)CC(=O)CCl	O=C(S)CC(CCl)=NO + O	-54
methyl	CC(=O)CC(=O)S	CC(CC(=O)S)=NO + O	-51
allyl	C=CCC(=O)CC(=O)S	C=CCC(CC(=O)S)=NO + O	-50
phenyl	O=C(S)CC(=O)c1ccccc1	O=C(S)CC(=NO)c1ccccc1 + O	-46